Conformers of CCCc1nncs1 (computed, isolated molecules, atoms numbered as in the SMILES, hydrogens last, machine-learned potential, ±0.004 eV)

conformer,shape,energy above the lowest (eV)
1,C1-C2-C3-C4 -62°; C2-C3-C4-N5 115°,0.000
2,C1-C2-C3-C4 -177°; C2-C3-C4-N5 107°,0.007
3,C1-C2-C3-C4 64°; C2-C3-C4-N5 66°,0.019